Calculated effects of one substituent (isolated molecules, 298.15 K, from a machine-learned potential, ±0.6 kcal/mol)

Bond dissociation enthalpy:

{"substituent": "hydroxymethyl", "molecule": "NC(=O)c1cccc2ccc(CO)cc12", "product": "NC(=O)c1cccc2c[c]c(CO)cc12 + [H]", "bond_dissociation_enthalpy_kcal_per_mol": 113.5}
{"substituent": "dimethylamino", "molecule": "CN(C)c1ccc2cccc(C(N)=O)c2c1", "product": "CN(C)c1[c]cc2cccc(C(N)=O)c2c1 + [H]", "bond_dissociation_enthalpy_kcal_per_mol": 110.9}
{"substituent": "cyclopropyl", "molecule": "NC(=O)c1cccc2ccc(C3CC3)cc12", "product": "NC(=O)c1cccc2c[c]c(C3CC3)cc12 + [H]", "bond_dissociation_enthalpy_kcal_per_mol": 112.1}
{"substituent": "carboxy", "molecule": "NC(=O)c1cccc2ccc(C(=O)O)cc12", "product": "NC(=O)c1cccc2c[c]c(C(=O)O)cc12 + [H]", "bond_dissociation_enthalpy_kcal_per_mol": 114.6}
{"substituent": "bromo", "molecule": "NC(=O)c1cccc2ccc(Br)cc12", "product": "NC(=O)c1cccc2c[c]c(Br)cc12 + [H]", "bond_dissociation_enthalpy_kcal_per_mol": 114.2}

Proton affinity:

{"substituent": "vinyl", "molecule": "C=Cc1ncc(C(=O)OC)cn1", "product": "C=Cc1ncc(C(=O)OC)c[nH+]1", "proton_affinity_kcal_per_mol": 216.9}
{"substituent": "H", "molecule": "COC(=O)c1cncnc1", "product": "COC(=O)c1cnc[nH+]c1", "proton_affinity_kcal_per_mol": 211.1}
{"substituent": "mercapto", "molecule": "COC(=O)c1cnc(S)nc1", "product": "COC(=O)c1cnc(S)[nH+]c1", "proton_affinity_kcal_per_mol": 211.9}
{"substituent": "trifluoromethyl", "molecule": "COC(=O)c1cnc(C(F)(F)F)nc1", "product": "COC(=O)c1cnc(C(F)(F)F)[nH+]c1", "proton_affinity_kcal_per_mol": 203.4}
{"substituent": "methylthio", "molecule": "COC(=O)c1cnc(SC)nc1", "product": "COC(=O)c1cnc(SC)[nH+]c1", "proton_affinity_kcal_per_mol": 217.0}